# Conformers (calculated, isolated molecules, atoms numbered as in the SMILES, hydrogens last, ±0.004 eV)

## CP(C)c1cccc(OCc2cn(C=O)nn2)c1S(C)(=O)=O

conformer	shape	ΔE (eV)
1	C1-P2-C4-C5 -1°; C7-C8-O9-C10 -31°; C8-O9-C10-C11 -57°; O9-C10-C11-C12 -40°; C12-N13-C14-O15 0°	0.000
2	C1-P2-C4-C5 3°; C7-C8-O9-C10 -75°; C8-O9-C10-C11 -168°; O9-C10-C11-C12 79°; C12-N13-C14-O15 -1°	0.008
3	C1-P2-C4-C5 2°; C7-C8-O9-C10 69°; C8-O9-C10-C11 -122°; O9-C10-C11-C12 -107°; C12-N13-C14-O15 0°	0.087
4	C1-P2-C4-C5 108°; C7-C8-O9-C10 6°; C8-O9-C10-C11 173°; O9-C10-C11-C12 104°; C12-N13-C14-O15 1°	0.118
5	C1-P2-C4-C5 110°; C7-C8-O9-C10 71°; C8-O9-C10-C11 166°; O9-C10-C11-C12 -79°; C12-N13-C14-O15 179°	0.242

## CP(C)c1cccc(Oc2cc(Br)c(CCO)c3nnccc23)n1

conformer	shape	ΔE (eV)
1	C1-P2-C4-C5 -127°; C7-C8-O9-C10 -174°; C8-O9-C10-C11 -110°; C12-C14-C15-C16 -91°; C14-C15-C16-O17 -57°; hydrogen bond O17-H···N19 2.17 Å	0.000
2	C1-P2-C4-C5 138°; C7-C8-O9-C10 -166°; C8-O9-C10-C11 58°; C12-C14-C15-C16 91°; C14-C15-C16-O17 57°; hydrogen bond O17-H···N19 2.16 Å	0.043
3	C1-P2-C4-C5 -31°; C7-C8-O9-C10 168°; C8-O9-C10-C11 -50°; C12-C14-C15-C16 92°; C14-C15-C16-O17 57°; hydrogen bond O17-H···N19 2.16 Å	0.063
4	C1-P2-C4-C5 129°; C7-C8-O9-C10 -177°; C8-O9-C10-C11 -109°; C12-C14-C15-C16 -92°; C14-C15-C16-O17 177°	0.093

## CP(C)c1cccc(S(N)(=O)=O)c1

conformer	shape	ΔE (eV)
1	C1-P2-C4-C5 -128°; C7-C8-S9-N10 -90°; C8-S9-N10-H23 -117°	0.000
2	C1-P2-C4-C5 173°; C7-C8-S9-N10 -94°; C8-S9-N10-H23 112°	0.007
3	C1-P2-C4-C5 -114°; C7-C8-S9-N10 -88°; C8-S9-N10-H23 -116°	0.009
4	C1-P2-C4-C5 52°; C7-C8-S9-N10 99°; C8-S9-N10-H23 -113°	0.019

## CP(C)c1cccc2[nH]ccc12

conformer	shape	ΔE (eV)
1	C1-P2-C4-C5 -5°	0.000
2	C1-P2-C4-C5 50°	0.029
3	C1-P2-C4-C5 -128°	0.042

## CP(C)c1cccc2c(C#N)ccc(C(N)=O)c12

conformer	shape	ΔE (eV)
1	C1-P2-C4-C5 -33°; C13-C14-C15-N16 55°; C14-C15-N16-H30 174°	0.000
2	C1-P2-C4-C5 -4°; C13-C14-C15-N16 -100°; C14-C15-N16-H30 -22°	0.067
3	C1-P2-C4-C5 -44°; C13-C14-C15-N16 -125°; C14-C15-N16-H30 12°	0.125

## CP(C)c1cccc2c1NCCC2

conformer	shape	ΔE (eV)
1	C1-P2-C4-C5 1°	0.000
2	C1-P2-C4-C5 -1°	0.040
3	C1-P2-C4-C5 -123°	0.157
4	C1-P2-C4-C5 -132°	0.197